# Conformers of C[C@H](c1nncs1)S(=O)(=O)[C@H](Cl)N(C)C, calculated (gas phase, atoms numbered as in the SMILES, hydrogens last, ±0.1 kcal/mol)

| conformer | shape | relative energy (kcal/mol) |
| --- | --- | --- |
| 1 | C1-C2-C3-N4 148°; C1-C2-S8-O9 -56°; C2-S8-C11-Cl12 -173°; S8-C11-N13-C14 -151° | 0.00 |
| 2 | C1-C2-C3-N4 -15°; C1-C2-S8-O9 -42°; C2-S8-C11-Cl12 -160°; S8-C11-N13-C14 78° | 1.83 |
| 3 | C1-C2-C3-N4 -2°; C1-C2-S8-O9 173°; C2-S8-C11-Cl12 -176°; S8-C11-N13-C14 76° | 1.98 |
| 4 | C1-C2-C3-N4 -84°; C1-C2-S8-O9 -83°; C2-S8-C11-Cl12 173°; S8-C11-N13-C14 75° | 3.59 |
| 5 | C1-C2-C3-N4 -49°; C1-C2-S8-O9 174°; C2-S8-C11-Cl12 -81°; S8-C11-N13-C14 -87° | 4.50 |